# Calculated bond lengths and angles of CN(c1nccnn1)[C@H](CO)[C@@](C)(CC=O)c1cnncn1 (gas phase, atoms numbered as in the SMILES, hydrogens last)

bond: length (Å)
C1-N2: 1.463
N2-C3: 1.352
C3:N4: 1.354
N4:C5: 1.316
C5:C6: 1.395
C6:N7: 1.325
N7:N8: 1.323
N2-C9: 1.471
C9-C10: 1.543
C10-O11: 1.403
C9-C12: 1.563
C12-C13: 1.529
C12-C14: 1.535
C14-C15: 1.502
C15=O16: 1.208
C12-C17: 1.521
C17:C18: 1.401
C18:N19: 1.325
N19:N20: 1.335
N20:C21: 1.326
C21:N22: 1.337
N8:C3: 1.349
N22:C17: 1.326
C1-H23: 1.088
C1-H24: 1.089
C1-H25: 1.085
C5-H26: 1.083
C6-H27: 1.079
C9-H28: 1.092
C10-H29: 1.095
C10-H30: 1.089
O11-H31: 0.971
C13-H32: 1.085
C13-H33: 1.088
C13-H34: 1.089
C14-H35: 1.093
C14-H36: 1.094
C15-H37: 1.104
C18-H38: 1.079
C21-H39: 1.081

angle: value (degrees)
C1-N2-C3: 116.8
C1-N2-C9: 118.0
C3-N2-C9: 125.2
N2-C3-N4: 116.5
N2-C3-N8: 119.1
N4-C3-N8: 124.4
C3-N4-C5: 115.1
N4-C5-C6: 121.7
C5-C6-N7: 120.6
C6-N7-N8: 119.0
N7-N8-C3: 119.2
N2-C9-C10: 115.4
N2-C9-C12: 112.6
C10-C9-C12: 115.4